Isomers (calculated, isolated molecules, 298.15 K)

C9H16O2 (±0.2 kcal/mol):

isomer: ΔH relative to the lowest isomer listed (kcal/mol)
- COC[C@H]1CCC=C[C@H]1CO: 0.0
- COC[C@H]1CCC=C[C@@H]1CO: 0.1

C9H14ClN3O (±0.2 kcal/mol):

- NC[C@H]1CC[C@H](Cl)Oc2[nH]cnc2C1: 0.0
- NC[C@H]1CC[C@@H](Cl)Oc2[nH]cnc2C1: 4.3

C7H13F3OSi (±0.5 kcal/mol):

- C/C(=C/[Si](C)(C)C)OC(F)(F)F: 0.0
- FC(F)(F)O[C@@H]1CC[C@@H]([SiH3])CC1: 14.0

C9H4F3N3O2 (±0.7 kcal/mol):

- O=Cc1c(OC(F)(F)F)ccc2nnncc12: 0.0
- O=[N+]([O-])c1cc(C(F)(F)F)c2nnccc2c1: 35.2

C9H17BrO (±0.2 kcal/mol):

- CC(C)(C)CC[C@H](Br)[C@H]1CO1: 0.0
- CC(C)(C)CC[C@H](Br)[C@@H]1CO1: 1.0

C9H14N6O (±0.3 kcal/mol):

- c1nc(/N=N/[C@H]2CNC[C@H]3OCC[C@H]32)n[nH]1: 0.0
- c1nc(/N=N/[C@H]2CNC[C@H]3OCC[C@@H]32)n[nH]1: 1.9
- c1nc(/N=N/[C@H]2CNC[C@@H]3OCC[C@@H]23)n[nH]1: 2.2

C10H18O (±0.2 kcal/mol):

- CC/C=C/[C@H](C=O)C(C)(C)C: 0.0
- CC/C=C\[C@H](C=O)C(C)(C)C: 0.9

C15H19ClN4 (±0.3 kcal/mol):

- C[C@H]1CCC[C@@H](N(C)c2cncc3nnccc23)[C@@H]1Cl: 0.0
- C[C@H]1CCC[C@@H](N(C)c2cncc3nnccc23)[C@H]1Cl: 1.1
- C[C@H]1CCC[C@H](N(C)c2cncc3nnccc23)[C@H]1Cl: 1.4
- C[C@H]1CCC[C@H](N(C)c2cncc3nnccc23)[C@@H]1Cl: 2.9